Calculated conformers (gas phase, atoms numbered as in the SMILES, hydrogens last, from a machine-learned potential, ±0.4 kJ/mol)

O=C(Oc1cccnn1)[C@]12CCOC[C@@H]1COCO2

| conformer | shape | energy above the lowest (kJ/mol) |
| --- | --- | --- |
| 1 | O1-C2-O3-C4 11°; C2-O3-C4-C5 -108°; O1-C2-C10-C11 106°; C2 on C10 axial; O19 on C10 equatorial; C16 on C15 equatorial; C2 on C10 axial; C11 on C10 equatorial; C14 on C15 equatorial | 0.0 |
| 2 | O1-C2-O3-C4 6°; C2-O3-C4-C5 69°; O1-C2-C10-C11 91° | 8.0 |
| 3 | O1-C2-O3-C4 3°; C2-O3-C4-C5 -58°; O1-C2-C10-C11 90° | 14.4 |
| 4 | O1-C2-O3-C4 -7°; C2-O3-C4-C5 49°; O1-C2-C10-C11 -82° | 18.6 |
| 5 | O1-C2-O3-C4 0°; C2-O3-C4-C5 59°; O1-C2-C10-C11 142° | 18.8 |

O=C(Oc1cccnn1)[C@H]1C[C@H]2CC[C@@H](C#CC3CCCC3)C[C@@H]21

| conformer | shape | energy above the lowest (kJ/mol) |
| --- | --- | --- |
| 1 | O1-C2-O3-C4 -1°; C2-O3-C4-C5 -57°; O1-C2-C10-C11 -26° | 0.0 |
| 2 | O1-C2-O3-C4 3°; C2-O3-C4-C5 -63°; O1-C2-C10-C11 -94° | 0.2 |
| 3 | O1-C2-O3-C4 -2°; C2-O3-C4-C5 -59°; O1-C2-C10-C11 -32° | 0.2 |
| 4 | O1-C2-O3-C4 -1°; C2-O3-C4-C5 -57°; O1-C2-C10-C11 -31° | 0.2 |
| 5 | O1-C2-O3-C4 -2°; C2-O3-C4-C5 56°; O1-C2-C10-C11 -38° | 0.4 |

O=C(Oc1cccnn1)[C@H]1SCC[C@H]2CCC[C@H]21

| conformer | shape | energy above the lowest (kJ/mol) |
| --- | --- | --- |
| 1 | O1-C2-O3-C4 -12°; C2-O3-C4-C5 97°; O1-C2-C10-S11 -15°; C2 on C10 equatorial; C15 on C14 equatorial; C17 on C18 axial | 0.0 |
| 2 | O1-C2-O3-C4 -2°; C2-O3-C4-C5 -55°; O1-C2-C10-S11 -8°; C2 on C10 equatorial; C15 on C14 equatorial; C17 on C18 axial | 0.8 |
| 3 | O1-C2-O3-C4 2°; C2-O3-C4-C5 -68°; O1-C2-C10-S11 149°; C2 on C10 equatorial; C15 on C14 equatorial; C17 on C18 axial | 2.3 |
| 4 | O1-C2-O3-C4 0°; C2-O3-C4-C5 66°; O1-C2-C10-S11 165°; C2 on C10 equatorial; C15 on C14 equatorial; C17 on C18 axial | 5.5 |

O=C(Oc1cccnn1)[C@H]1SCC[C@@H]2CCC[C@@H]21

| conformer | shape | energy above the lowest (kJ/mol) |
| --- | --- | --- |
| 1 | O1-C2-O3-C4 6°; C2-O3-C4-C5 63°; O1-C2-C10-S11 -88°; C2 on C10 axial; C15 on C14 equatorial; C17 on C18 axial | 0.0 |
| 2 | O1-C2-O3-C4 -3°; C2-O3-C4-C5 -57°; O1-C2-C10-S11 104°; C2 on C10 axial; C15 on C14 equatorial; C17 on C18 axial | 3.5 |
| 3 | O1-C2-O3-C4 5°; C2-O3-C4-C5 -59°; O1-C2-C10-S11 -90°; C2 on C10 axial; C15 on C14 equatorial; C17 on C18 axial | 4.6 |
| 4 | O1-C2-O3-C4 -14°; C2-O3-C4-C5 105°; O1-C2-C10-S11 -35°; C2 on C10 axial; C15 on C14 equatorial; C17 on C18 axial | 5.6 |

O=C(Oc1cccnn1)c1ccccn1

| conformer | shape | energy above the lowest (kJ/mol) |
| --- | --- | --- |
| 1 | O1-C2-O3-C4 141°; C2-O3-C4-C5 152°; O1-C2-C10-C11 -23° | 0.0 |
| 2 | O1-C2-O3-C4 -1°; C2-O3-C4-C5 -65°; O1-C2-C10-C11 -6° | 0.2 |
| 3 | O1-C2-O3-C4 -6°; C2-O3-C4-C5 96°; O1-C2-C10-C11 7° | 0.5 |
| 4 | O1-C2-O3-C4 1°; C2-O3-C4-C5 -52°; O1-C2-C10-C11 -168° | 2.1 |

O=C(Oc1cccnn1)c1cccnc1

| conformer | shape | energy above the lowest (kJ/mol) |
| --- | --- | --- |
| 1 | O1-C2-O3-C4 2°; C2-O3-C4-C5 -54°; O1-C2-C10-C11 -175° | 0.0 |
| 2 | O1-C2-O3-C4 1°; C2-O3-C4-C5 -58°; O1-C2-C10-C11 -1° | 0.2 |
| 3 | O1-C2-O3-C4 123°; C2-O3-C4-C5 164°; O1-C2-C10-C11 -21° | 16.0 |